Conformers, calculated (gas phase, atoms numbered as in the SMILES, hydrogens last, ±0.1 kcal/mol)

**Cl/C=C(/Cl)C1CC1**

{"conformer": "1", "shape": "C2-C3-C5-C6 53°", "delta_e_kcal_per_mol": 0.00}
{"conformer": "2", "shape": "C2-C3-C5-C6 -35°", "delta_e_kcal_per_mol": 1.66}

13
Cl/C=C(/Cl)C1CC1 conformer 1, 0.00 kcal/mol
Cl -1.0343 -1.8195 1.8393
C -0.0318 -0.4360 2.0361
C 0.5827 0.1607 1.0142
Cl 1.6194 1.5029 1.4093
C 0.5186 -0.2072 -0.4137
C -0.8179 -0.3523 -1.0884
C 0.0607 0.8174 -1.4151
H 0.0756 -0.1033 3.0554
H 1.3074 -0.8732 -0.7383
H -0.9230 -1.1421 -1.8156
H -1.6927 -0.1664 -0.4851
H -0.2274 1.7834 -1.0283
H 0.5626 0.8357 -2.3696

13
Cl/C=C(/Cl)C1CC1 conformer 2, 1.66 kcal/mol
Cl 2.3427 -0.8253 -0.4357
C 1.8362 0.4981 0.5471
C 0.5662 0.8722 0.7155
Cl 0.3406 2.2441 1.7669
C -0.7025 0.3345 0.1796
C -0.8301 -0.2494 -1.2079
C -0.9434 -1.1442 -0.0149
H 2.6478 1.0139 1.0313
H -1.5578 0.8971 0.5186
H 0.0659 -0.3228 -1.8017
H -1.7277 0.0037 -1.7500
H -0.1201 -1.8100 0.1855
H -1.9179 -1.5121 0.2656

**O=C[C@@]1(/C=N/O)C[C@@]2(B(O)O)CCCC[C@@H]21**

{"conformer": "1", "shape": "O1-C2-C3-C4 128°; C2-C3-C4-N5 101°; C4-N5-O6-H19 -179°; C7-C8-B9-O10 -121°; C8-B9-O10-H22 -180°; C7 on C8 equatorial; B9 on C8 axial; C3 on C16 equatorial", "delta_e_kcal_per_mol": 0.00}
{"conformer": "2", "shape": "O1-C2-C3-C4 126°; C2-C3-C4-N5 97°; C4-N5-O6-H19 177°; C7-C8-B9-O10 -116°; C8-B9-O10-H22 177°; C7 on C8 equatorial; B9 on C8 axial; C3 on C16 equatorial", "delta_e_kcal_per_mol": 2.80}
{"conformer": "3", "shape": "O1-C2-C3-C4 -150°; C2-C3-C4-N5 121°; C4-N5-O6-H19 174°; C7-C8-B9-O10 -121°; C8-B9-O10-H22 179°; C7 on C8 equatorial; B9 on C8 axial; C3 on C16 equatorial", "delta_e_kcal_per_mol": 3.19}

**O=C[C@@]1(/C=N/O)C[C@]2(B(O)O)CCCC[C@@H]21**

{"conformer": "1", "shape": "O1-C2-C3-C4 82°; C2-C3-C4-N5 120°; C4-N5-O6-H19 180°; C7-C8-B9-O10 -148°; C8-B9-O10-H22 1°", "delta_e_kcal_per_mol": 0.00}
{"conformer": "2", "shape": "O1-C2-C3-C4 115°; C2-C3-C4-N5 111°; C4-N5-O6-H19 -179°; C7-C8-B9-O10 131°; C8-B9-O10-H22 180°", "delta_e_kcal_per_mol": 0.49}
{"conformer": "3", "shape": "O1-C2-C3-C4 4°; C2-C3-C4-N5 133°; C4-N5-O6-H19 178°; C7-C8-B9-O10 65°; C8-B9-O10-H22 -177°", "delta_e_kcal_per_mol": 2.02}
{"conformer": "4", "shape": "O1-C2-C3-C4 108°; C2-C3-C4-N5 112°; C4-N5-O6-H19 -179°; C7-C8-B9-O10 42°; C8-B9-O10-H22 178°", "delta_e_kcal_per_mol": 2.72}
{"conformer": "5", "shape": "O1-C2-C3-C4 116°; C2-C3-C4-N5 108°; C4-N5-O6-H19 -179°; C7-C8-B9-O10 123°; C8-B9-O10-H22 -179°", "delta_e_kcal_per_mol": 3.03}

**C[Si](C)(C)[C@@]1(Br)CC[C@@H](CN)[C@H]2CCCC[C@H]21**

{"conformer": "1", "shape": "C1-Si2-C5-Br6 72°; C8-C9-C10-N11 -59°; C9-C10-N11-H34 -64°; Si2 on C5 equatorial; Br6 on C5 axial; C10 on C9 axial; C13 on C12 equatorial; C16 on C17 axial; C9 on C12 axial; C5 on C17 equatorial", "delta_e_kcal_per_mol": 0.00}
{"conformer": "2", "shape": "C1-Si2-C5-Br6 -165°; C8-C9-C10-N11 -62°; C9-C10-N11-H34 63°; Si2 on C5 equatorial; Br6 on C5 axial; C10 on C9 axial; C13 on C12 equatorial; C16 on C17 axial; C9 on C12 axial; C5 on C17 equatorial", "delta_e_kcal_per_mol": 0.23}
{"conformer": "3", "shape": "C1-Si2-C5-Br6 71°; C8-C9-C10-N11 -150°; C9-C10-N11-H34 179°; Si2 on C5 equatorial; Br6 on C5 axial; C10 on C9 axial; C13 on C12 equatorial; C16 on C17 axial; C9 on C12 axial; C5 on C17 equatorial", "delta_e_kcal_per_mol": 1.08}
{"conformer": "4", "shape": "C1-Si2-C5-Br6 -48°; C8-C9-C10-N11 57°; C9-C10-N11-H34 -72°; Si2 on C5 equatorial; Br6 on C5 axial; C10 on C9 axial; C13 on C12 equatorial; C16 on C17 axial; C9 on C12 axial; C5 on C17 equatorial", "delta_e_kcal_per_mol": 1.61}
{"conformer": "5", "shape": "C1-Si2-C5-Br6 174°; C8-C9-C10-N11 -177°; C9-C10-N11-H34 58°; Si2 on C5 axial; Br6 on C5 equatorial; C10 on C9 equatorial; C13 on C12 axial; C16 on C17 equatorial; C9 on C12 equatorial; C5 on C17 axial", "delta_e_kcal_per_mol": 1.70}

**C[Si](C)(C)[C@@]1(Br)CC[C@H](CN)[C@@H]2CCCC[C@@H]21**

{"conformer": "1", "shape": "C1-Si2-C5-Br6 46°; C8-C9-C10-N11 176°; C9-C10-N11-H34 72°; Si2 on C5 equatorial; Br6 on C5 axial; C10 on C9 equatorial; C13 on C12 axial; C16 on C17 equatorial; C9 on C12 equatorial; C5 on C17 axial", "delta_e_kcal_per_mol": 0.00}
{"conformer": "2", "shape": "C1-Si2-C5-Br6 171°; C8-C9-C10-N11 68°; C9-C10-N11-H34 -173°; Si2 on C5 equatorial; Br6 on C5 axial; C10 on C9 equatorial; C13 on C12 axial; C16 on C17 equatorial; C9 on C12 equatorial; C5 on C17 axial", "delta_e_kcal_per_mol": 0.25}
{"conformer": "3", "shape": "C1-Si2-C5-Br6 -72°; C8-C9-C10-N11 -43°; C9-C10-N11-H34 65°; Si2 on C5 equatorial; Br6 on C5 axial; C10 on C9 equatorial; C13 on C12 axial; C16 on C17 equatorial; C9 on C12 equatorial; C5 on C17 axial", "delta_e_kcal_per_mol": 2.08}
{"conformer": "4", "shape": "C1-Si2-C5-Br6 171°; C8-C9-C10-N11 -40°; C9-C10-N11-H34 -70°; Si2 on C5 equatorial; Br6 on C5 axial; C10 on C9 equatorial; C13 on C12 axial; C16 on C17 equatorial; C9 on C12 equatorial; C5 on C17 axial", "delta_e_kcal_per_mol": 2.43}
{"conformer": "5", "shape": "C1-Si2-C5-Br6 51°; C8-C9-C10-N11 63°; C9-C10-N11-H34 54°; Si2 on C5 axial; Br6 on C5 equatorial; C10 on C9 axial; C13 on C12 equatorial; C16 on C17 axial; C9 on C12 axial; C5 on C17 equatorial", "delta_e_kcal_per_mol": 4.22}

**c1ccc(OCCC2CC2)cc1**

{"conformer": "1", "shape": "C3-C4-O5-C6 -179°; C4-O5-C6-C7 -180°; O5-C6-C7-C8 64°; C6-C7-C8-C9 152°", "delta_e_kcal_per_mol": 0.00}
{"conformer": "2", "shape": "C3-C4-O5-C6 0°; C4-O5-C6-C7 -180°; O5-C6-C7-C8 -180°; C6-C7-C8-C9 82°", "delta_e_kcal_per_mol": 0.20}
{"conformer": "3", "shape": "C3-C4-O5-C6 -1°; C4-O5-C6-C7 178°; O5-C6-C7-C8 -69°; C6-C7-C8-C9 86°", "delta_e_kcal_per_mol": 0.67}
{"conformer": "4", "shape": "C3-C4-O5-C6 3°; C4-O5-C6-C7 79°; O5-C6-C7-C8 -179°; C6-C7-C8-C9 154°", "delta_e_kcal_per_mol": 1.14}